Distorted molecules, computed positions (Å), displacements from the relaxed shape (Å), forces (eV/Å, ±0.009) and work on the way back, half of force times distance (eV). Atoms in the order of the SMILES, hydrogens last

N#C[C@@](O)(CCO)c1ccc([N+](=O)[O-])cc1

N1: at (-1.886, -2.460, -1.324); moved by (0.053, 0.036, -0.094); force (5.047, 3.900, 5.914); work (0.074)
C2: at (-1.185, -1.862, -0.452); moved by (0.103, 0.004, 0.058); force (-7.958, -6.424, -8.551); work (0.671)
C3: at (-0.542, -1.117, 0.493); moved by (-0.145, -0.010, 0.085); force (7.241, 1.693, -3.876); work (0.698)
O4: at (-0.822, -1.195, 1.705); moved by (0.059, 0.006, -0.019); force (-2.687, -0.564, 7.193); work (0.149)
C5: at (1.094, -1.681, 0.290); moved by (0.065, 0.002, -0.003); force (-2.086, -1.460, 6.294); work (0.079)
C6: at (1.122, -3.196, 0.580); moved by (0.017, -0.016, 0.077); force (-3.540, 2.016, -0.899); work (0.081)
O7: at (0.490, -3.469, 1.869); moved by (-0.115, 0.005, 0.060); force (1.295, 6.982, -1.228); work (0.094)
C8: at (-0.440, 0.289, 0.038); moved by (-0.049, -0.068, 0.040); force (0.461, 0.302, -5.803); work (0.138)
C9: at (-0.496, 1.303, 0.966); moved by (-0.044, -0.047, -0.004); force (0.550, 3.012, -4.410); work (0.074)
C10: at (-0.406, 2.667, 0.552); moved by (-0.019, -0.022, -0.051); force (0.262, -1.113, 2.427); work (0.052)
C11: at (-0.199, 2.911, -0.825); moved by (0.059, -0.095, -0.087); force (-0.974, 8.088, 8.285); work (0.773)
N12: at (-0.181, 4.494, -1.069); moved by (0.006, 0.074, 0.059); force (0.819, -1.875, -3.245); work (0.163)
O13: at (-0.049, 4.789, -2.257); moved by (-0.001, 0.117, 0.058); force (-0.174, -0.374, -0.041); work (0.023)
O14: at (-0.217, 5.312, -0.211); moved by (0.052, 0.056, 0.030); force (-0.304, 0.378, 2.215); work (-0.036)
C15: at (-0.274, 2.114, -1.764); moved by (-0.073, 0.078, -0.037); force (0.156, -11.622, -1.176); work (0.437)
C16: at (-0.257, 0.531, -1.470); moved by (0.015, -0.173, -0.122); force (-1.169, 6.464, 6.496); work (0.964)
H17: at (-0.570, -2.057, 2.049); moved by (0.030, 0.007, -0.012); force (-0.064, -0.314, 0.305); work (0.004)
H18: at (1.281, -1.490, -0.638); moved by (-0.147, -0.040, 0.057); force (1.606, 1.016, -5.531); work (0.296)
H19: at (1.771, -1.150, 0.996); moved by (0.136, 0.012, -0.039); force (-0.757, 0.016, -0.488); work (0.042)
H20: at (0.507, -3.638, -0.231); moved by (-0.002, 0.058, 0.022); force (0.096, -0.113, 0.535); work (-0.003)
H21: at (2.049, -3.608, 0.475); moved by (-0.093, -0.101, 0.061); force (2.703, -0.968, 0.326); work (0.067)
H22: at (0.462, -4.329, 1.856); moved by (-0.014, 0.091, -0.034); force (-0.650, -7.331, 0.615); work (0.339)
H23: at (-0.595, 0.956, 1.890); moved by (-0.035, -0.117, -0.117); force (-0.531, -0.568, 4.063); work (0.195)
H24: at (-0.453, 3.477, 1.396); moved by (-0.016, -0.002, 0.060); force (0.170, -1.409, -2.256); work (0.068)
H25: at (-0.142, 2.172, -2.715); moved by (-0.030, -0.155, 0.046); force (0.539, 1.700, -5.706); work (0.271)
H26: at (-0.267, -0.158, -2.232); moved by (-0.017, -0.093, -0.124); force (-0.051, -1.431, -1.458); work (-0.157)

Sum of the work: 5.556 eV. Energy above the relaxed shape: 5.831 eV

CC(=O)O[C@@H](N)C(=O)NCCN

C1: at (-1.056, -2.554, 2.275); moved by (0.000, 0.000, 0.000); force (-0.165, 0.047, -0.818); work (0.000)
C2: at (-0.233, -1.755, 1.318); moved by (0.000, 0.000, 0.000); force (-0.170, 1.147, -6.231); work (0.000)
O3: at (-0.488, -1.640, -0.229); moved by (-0.059, 0.027, -0.357); force (1.629, -0.672, 8.785); work (1.625)
O4: at (0.773, -1.119, 1.944); moved by (0.000, 0.000, 0.000); force (-1.632, -0.954, -1.414); work (0.000)
C5: at (1.493, -0.173, 1.127); moved by (0.000, 0.000, 0.000); force (0.523, 0.380, -0.490); work (0.000)
N6: at (2.292, -0.747, 0.092); moved by (0.000, 0.000, 0.000); force (-0.057, -0.008, 0.260); work (0.000)
C7: at (0.490, 0.870, 0.605); moved by (0.000, 0.000, 0.000); force (-0.148, 0.033, -0.187); work (0.000)
O8: at (-0.458, 1.218, 1.286); moved by (0.000, 0.000, 0.000); force (0.034, -0.029, 0.097); work (0.000)
N9: at (0.788, 1.379, -0.602); moved by (0.000, 0.000, 0.000); force (0.125, -0.029, 0.116); work (0.000)
C10: at (-0.112, 2.291, -1.280); moved by (0.000, 0.000, 0.000); force (-0.054, -0.003, 0.003); work (0.000)
C11: at (-1.428, 1.626, -1.692); moved by (0.000, 0.000, 0.000); force (0.007, -0.043, -0.047); work (0.000)
N12: at (-1.309, 0.409, -2.478); moved by (0.000, 0.000, 0.000); force (0.005, 0.057, -0.029); work (0.000)
H13: at (-1.674, -1.861, 2.845); moved by (0.000, 0.000, 0.000); force (0.003, 0.069, -0.055); work (0.000)
H14: at (-1.690, -3.241, 1.727); moved by (0.000, 0.000, 0.000); force (-0.023, -0.002, 0.026); work (0.000)
H15: at (-0.417, -3.085, 2.975); moved by (0.000, 0.000, 0.000); force (0.128, 0.015, -0.052); work (0.000)
H16: at (2.142, 0.328, 1.841); moved by (0.000, 0.000, 0.000); force (-0.006, -0.030, 0.035); work (0.000)
H17: at (3.076, -1.256, 0.473); moved by (0.000, 0.000, 0.000); force (0.028, 0.024, 0.009); work (0.000)
H18: at (1.732, -1.370, -0.475); moved by (0.000, 0.000, 0.000); force (-0.176, -0.005, -0.065); work (0.000)
H19: at (1.562, 0.960, -1.088); moved by (0.000, 0.000, 0.000); force (-0.054, -0.006, 0.004); work (0.000)
H20: at (-0.324, 3.134, -0.623); moved by (0.000, 0.000, 0.000); force (0.011, 0.006, 0.004); work (0.000)
H21: at (0.413, 2.665, -2.159); moved by (0.000, 0.000, 0.000); force (0.008, -0.005, 0.003); work (0.000)
H22: at (-1.993, 1.388, -0.793); moved by (0.000, 0.000, 0.000); force (0.000, -0.017, 0.007); work (0.000)
H23: at (-2.008, 2.359, -2.255); moved by (0.000, 0.000, 0.000); force (0.004, 0.016, 0.008); work (0.000)
H24: at (-0.927, -0.338, -1.913); moved by (0.000, 0.000, 0.000); force (-0.009, -0.017, 0.042); work (0.000)
H25: at (-0.701, 0.541, -3.276); moved by (0.000, 0.000, 0.000); force (-0.008, 0.022, -0.014); work (0.000)

Sum of the work: 1.625 eV. Energy above the relaxed shape: 2.446 eV

CO/C=C\C=N\c1ccccc1

C1: at (-3.545, 2.882, 0.911); moved by (0.000, 0.000, 0.000); force (0.008, 0.025, -0.209); work (0.000)
O2: at (-2.467, 1.967, 0.782); moved by (0.000, 0.000, 0.000); force (-1.748, 1.755, -0.642); work (0.000)
C3: at (-2.163, 1.305, 1.920); moved by (0.000, 0.000, 0.000); force (-5.758, 5.471, -1.191); work (0.000)
C4: at (-1.226, 0.556, 1.704); moved by (-0.057, 0.149, -0.283); force (5.516, -8.514, 10.569); work (2.287)
C5: at (-0.333, 0.060, 0.859); moved by (0.000, 0.000, 0.000); force (1.984, 0.041, -5.266); work (0.000)
N6: at (0.606, -0.803, 0.983); moved by (0.000, 0.000, 0.000); force (-0.234, 0.001, 0.739); work (0.000)
C7: at (1.350, -1.135, -0.166); moved by (0.000, 0.000, 0.000); force (-0.052, 0.044, 0.007); work (0.000)
C8: at (0.758, -1.345, -1.414); moved by (0.000, 0.000, 0.000); force (-0.026, -0.007, -0.003); work (0.000)
C9: at (1.541, -1.701, -2.507); moved by (0.000, 0.000, 0.000); force (-0.028, 0.000, 0.001); work (0.000)
C10: at (2.916, -1.846, -2.367); moved by (0.000, 0.000, 0.000); force (0.037, -0.020, -0.037); work (0.000)
C11: at (3.506, -1.650, -1.122); moved by (0.000, 0.000, 0.000); force (0.011, 0.004, 0.032); work (0.000)
C12: at (2.727, -1.312, -0.024); moved by (0.000, 0.000, 0.000); force (-0.040, -0.008, 0.031); work (0.000)
H13: at (-3.673, 3.348, -0.059); moved by (0.000, 0.000, 0.000); force (-0.054, 0.045, 0.012); work (0.000)
H14: at (-3.318, 3.646, 1.655); moved by (0.000, 0.000, 0.000); force (-0.003, 0.032, 0.013); work (0.000)
H15: at (-4.463, 2.361, 1.188); moved by (0.000, 0.000, 0.000); force (-0.019, 0.012, -0.001); work (0.000)
H16: at (-2.776, 1.540, 2.783); moved by (0.000, 0.000, 0.000); force (0.364, -0.340, 0.098); work (0.000)
H17: at (-0.981, -0.087, 2.927); moved by (0.000, 0.000, 0.000); force (-0.623, 1.681, -3.246); work (0.000)
H18: at (-0.528, 0.568, -0.088); moved by (0.000, 0.000, 0.000); force (0.670, -0.263, -0.934); work (0.000)
H19: at (-0.315, -1.260, -1.517); moved by (0.000, 0.000, 0.000); force (0.003, 0.012, -0.001); work (0.000)
H20: at (1.072, -1.875, -3.466); moved by (0.000, 0.000, 0.000); force (0.005, 0.006, 0.019); work (0.000)
H21: at (3.521, -2.127, -3.218); moved by (0.000, 0.000, 0.000); force (-0.008, 0.013, 0.018); work (0.000)
H22: at (4.573, -1.773, -1.002); moved by (0.000, 0.000, 0.000); force (-0.013, 0.004, -0.007); work (0.000)
H23: at (3.167, -1.175, 0.954); moved by (0.000, 0.000, 0.000); force (0.006, 0.004, -0.002); work (0.000)

Sum of the work: 2.287 eV. Energy above the relaxed shape: 2.735 eV

C#C[C@@H](N)C(=O)NCc1ccc([N+](=O)[O-])cc1

C1: at (3.328, 1.387, -0.700); moved by (-0.005, -0.292, -0.110); force (3.427, -0.954, 1.530); work (-0.047)
C2: at (2.462, 2.124, -1.039); moved by (0.139, -0.095, -0.077); force (-5.418, 3.548, -2.047); work (0.466)
C3: at (1.056, 2.876, -1.554); moved by (-0.032, 0.036, -0.110); force (2.214, -3.422, 4.913); work (0.367)
N4: at (0.836, 2.431, -2.856); moved by (-0.047, -0.060, -0.004); force (-1.788, 2.618, -3.890); work (0.029)
C5: at (-0.050, 2.211, -0.500); moved by (0.016, -0.123, 0.062); force (-0.078, 4.137, -2.779); work (0.341)
O6: at (-0.351, 3.024, 0.426); moved by (-0.075, 0.201, -0.108); force (0.344, -3.731, -1.360); work (0.314)
N7: at (-0.799, 1.267, -1.179); moved by (-0.030, -0.053, -0.078); force (-0.011, -1.873, 2.154); work (0.034)
C8: at (-1.819, 0.479, -0.275); moved by (-0.014, -0.155, 0.083); force (-4.451, 16.698, -6.442); work (1.530)
C9: at (-1.482, -0.542, 0.302); moved by (-0.195, 0.039, -0.067); force (8.472, -16.098, 9.483); work (1.458)
C10: at (-1.728, -1.910, 0.086); moved by (0.054, -0.060, 0.004); force (-5.001, 3.551, -2.129); work (0.246)
C11: at (-1.277, -2.944, 0.907); moved by (0.022, 0.027, 0.161); force (-3.880, -3.457, -4.706); work (0.468)
C12: at (-0.315, -2.854, 1.761); moved by (-0.008, -0.060, 0.065); force (2.572, 6.804, 1.748); work (0.158)
N13: at (0.130, -3.961, 2.439); moved by (-0.086, 0.011, 0.042); force (6.074, 10.692, 4.677); work (0.104)
O14: at (-0.273, -4.929, 2.178); moved by (-0.001, 0.130, 0.054); force (-5.296, -14.072, -3.236); work (0.999)
O15: at (0.978, -3.724, 3.319); moved by (-0.131, 0.071, 0.106); force (0.456, -0.099, 0.455); work (0.009)
C16: at (0.278, -1.404, 2.118); moved by (0.070, 0.139, 0.111); force (-6.598, -4.956, -5.515); work (0.881)
C17: at (-0.376, -0.465, 1.395); moved by (-0.086, -0.029, 0.056); force (0.937, 3.340, -0.540); work (0.104)
H18: at (4.309, 1.197, -0.256); moved by (0.085, -0.015, -0.005); force (-0.965, -0.451, -0.525); work (0.036)
H19: at (0.954, 3.894, -1.154); moved by (-0.191, -0.021, 0.104); force (0.710, 0.036, -0.953); work (0.118)
H20: at (0.143, 3.151, -3.386); moved by (-0.130, -0.019, -0.097); force (1.902, -2.250, 1.665); work (0.183)
H21: at (1.688, 2.488, -3.428); moved by (-0.077, -0.024, -0.085); force (-0.354, -0.093, 0.449); work (0.004)
H22: at (-0.502, 0.740, -2.074); moved by (-0.051, -0.245, -0.077); force (0.155, 1.591, 2.272); work (0.286)
H23: at (-2.081, 1.292, 0.559); moved by (0.126, -0.061, 0.203); force (0.534, -1.142, -1.750); work (0.109)
H24: at (-2.624, 0.597, -0.969); moved by (-0.024, 0.250, 0.076); force (-1.177, -1.243, -0.012); work (0.142)
H25: at (-2.791, -1.955, -0.634); moved by (-0.237, 0.012, 0.034); force (3.308, -0.842, 1.809); work (0.366)
H26: at (-1.749, -3.951, 0.529); moved by (-0.082, 0.011, -0.007); force (1.205, 1.705, 1.448); work (0.045)
H27: at (0.951, -1.579, 2.804); moved by (-0.025, -0.124, 0.045); force (3.751, 0.745, 3.480); work (0.015)
H28: at (0.091, 0.554, 1.549); moved by (0.003, 0.002, -0.019); force (-1.042, -0.784, -0.201); work (0.000)

Sum of the work: 8.768 eV. Energy above the relaxed shape: 8.603 eV